Effects of one substituent (calculated, isolated molecules, 298.15 K, ±0.02 eV)

Bond dissociation enthalpy

| substituent | molecule | product | bond dissociation enthalpy (eV) |
| --- | --- | --- | --- |
| fluoromethyl | FCc1cccs1 (2-fluoromethylthiophene) | FCc1cc[c]s1 + [H] | 5.042 |
| trifluoromethoxy | FC(F)(F)Oc1cccs1 (2-trifluoromethoxythiophene) | FC(F)(F)Oc1cc[c]s1 + [H] | 5.064 |
| methylsulfinyl | CS(=O)c1cccs1 (2-methylsulfinylthiophene) | CS(=O)c1cc[c]s1 + [H] | 5.081 |
| aminomethyl | NCc1cccs1 (2-aminomethylthiophene) | NCc1cc[c]s1 + [H] | 5.086 |
| benzyl | c1ccc(Cc2cccs2)cc1 (2-benzylthiophene) | [c]1ccc(Cc2ccccc2)s1 + [H] | 5.087 |
| formyl | O=Cc1cccs1 (2-formylthiophene) | O=Cc1cc[c]s1 + [H] | 5.089 |
| tert-butyl | CC(C)(C)c1cccs1 (2-tert-butylthiophene) | CC(C)(C)c1cc[c]s1 + [H] | 5.091 |
| cyclobutyl | c1csc(C2CCC2)c1 (2-cyclobutylthiophene) | [c]1ccc(C2CCC2)s1 + [H] | 5.092 |
| hydroxymethyl | OCc1cccs1 (2-hydroxymethylthiophene) | OCc1cc[c]s1 + [H] | 5.093 |
| isopropyl | CC(C)c1cccs1 (2-isopropylthiophene) | CC(C)c1cc[c]s1 + [H] | 5.093 |
| carbamoyl | NC(=O)c1cccs1 (2-carbamoylthiophene) | NC(=O)c1cc[c]s1 + [H] | 5.097 |
| vinyl | C=Cc1cccs1 (2-vinylthiophene) | C=Cc1cc[c]s1 + [H] | 5.097 |
| acetamido | CC(=O)Nc1cccs1 (2-acetamidothiophene) | CC(=O)Nc1cc[c]s1 + [H] | 5.102 |
| 2-hydroxyethyl | OCCc1cccs1 (2-(2-hydroxyethyl)thiophene) | OCCc1cc[c]s1 + [H] | 5.103 |
| 4-pyridyl | c1csc(-c2ccncc2)c1 (2-(4-pyridyl)thiophene) | [c]1ccc(-c2ccncc2)s1 + [H] | 5.103 |
| 4-nitrophenyl | O=[N+]([O-])c1ccc(-c2cccs2)cc1 (2-(4-nitrophenyl)thiophene) | O=[N+]([O-])c1ccc(-c2cc[c]s2)cc1 + [H] | 5.105 |
| chloro | Clc1cccs1 (2-chlorothiophene) | Clc1cc[c]s1 + [H] | 5.105 |
| difluoromethyl | FC(F)c1cccs1 (2-difluoromethylthiophene) | FC(F)c1cc[c]s1 + [H] | 5.109 |
| H | c1ccsc1 (thiophene) | [c]1cccs1 + [H] | 5.112 |
| 2-furyl | c1coc(-c2cccs2)c1 (2-(2-furyl)thiophene) | [c]1ccc(-c2ccco2)s1 + [H] | 5.115 |

| substituent | molecule | product | bond dissociation enthalpy (eV) |
| --- | --- | --- | --- |
| cyclopropyl | COC(=O)CC(C(=O)O)C1CC1 | COC(=O)[CH]C(C(=O)O)C1CC1 + [H] | 4.108 |
| methyl | COC(=O)CC(C)C(=O)O | COC(=O)[CH]C(C)C(=O)O + [H] | 4.121 |
| tert-butyl | COC(=O)CC(C(=O)O)C(C)(C)C | COC(=O)[CH]C(C(=O)O)C(C)(C)C + [H] | 4.133 |
| H | COC(=O)CCC(=O)O | COC(=O)[CH]CC(=O)O + [H] | 4.167 |
| difluoromethyl | COC(=O)CC(C(=O)O)C(F)F | COC(=O)[CH]C(C(=O)O)C(F)F + [H] | 4.173 |
| methylsulfonyl | COC(=O)CC(C(=O)O)S(C)(=O)=O | COC(=O)[CH]C(C(=O)O)S(C)(=O)=O + [H] | 4.186 |
| acetyl | COC(=O)CC(C(C)=O)C(=O)O | COC(=O)[CH]C(C(C)=O)C(=O)O + [H] | 4.197 |
| acetoxy | COC(=O)CC(OC(C)=O)C(=O)O | COC(=O)[CH]C(OC(C)=O)C(=O)O + [H] | 4.204 |

Deprotonation enthalpy

| substituent | molecule | product | deprotonation enthalpy (eV) |
| --- | --- | --- | --- |
| nitro | CC(CCS(C)(=O)=O)[N+](=O)[O-] | C[C-](CCS(C)(=O)=O)[N+](=O)[O-] | 14.832 |
| formyl | CC(C=O)CCS(C)(=O)=O | C[C-](C=O)CCS(C)(=O)=O | 15.157 |
| acetyl | CC(=O)C(C)CCS(C)(=O)=O | CC(=O)[C-](C)CCS(C)(=O)=O | 15.396 |
| carboxy | CC(CCS(C)(=O)=O)C(=O)O | C[C-](CCS(C)(=O)=O)C(=O)O | 15.434 |
| methylsulfonyl | CC(CCS(C)(=O)=O)S(C)(=O)=O | C[C-](CCS(C)(=O)=O)S(C)(=O)=O | 15.463 |
| methoxycarbonyl | COC(=O)C(C)CCS(C)(=O)=O | COC(=O)[C-](C)CCS(C)(=O)=O | 15.627 |
| carbamoyl | CC(CCS(C)(=O)=O)C(N)=O | C[C-](CCS(C)(=O)=O)C(N)=O | 15.797 |
| cyano | CC(C#N)CCS(C)(=O)=O | C[C-](C#N)CCS(C)(=O)=O | 15.821 |